# Isomers, computed (isolated molecules, 298.15 K)

## C5H7F2NO (±0.19 kcal/mol)

isomer: enthalpy above the lowest of these (kcal/mol)
C=CC/C(=N\O)C(F)F: 0.0
C=CC/C(=N/O)C(F)F: 3.1

## C13H21BN2O2 (±0.8 kcal/mol)

CN[C@@]1(N(C)C)C[C@H](B(O)O)Cc2ccccc21: 0.0
OB(OCCCN1CCCNC1)c1ccccc1: 8.1

## C8H8O4 (±0.2 kcal/mol)

COC(=O)[C@@H]1O[C@H]1c1ccco1: 0.0
COC(=O)[C@@H]1O[C@@H]1c1ccco1: 1.2